## Reaction energies, computed (gas phase, 298.15 K, from a machine-learned potential, ±0.03 eV)

reaction: type | ΔH (eV)
COCSCC(C)C + C ⇌ CC + CCCSCOC: exchange of groups with methane | 0.202
COCSCC(C)C + ClCl ⇌ COCSC(Cl)C(C)C + Cl: chlorination of a saturated carbon | -1.301
O=C(CO)OO[N+](=O)[O-] + ClCl ⇌ O=C(OO[N+](=O)[O-])C(O)Cl + Cl: chlorination of a saturated carbon | -1.240
O=C(CO)OO[N+](=O)[O-] + C ⇌ CCO + O=COO[N+](=O)[O-]: exchange of groups with methane | 0.372
CSC(CCC#N)N=O + C ⇌ CC#N + CCC(N=O)SC: exchange of groups with methane | 0.037
CSC(CCC#N)N=O + O ⇌ CSC(CCC(N)=O)N=O: addition of water to the C≡N bond | -0.767
C#Cc1ncc(O)cn1 + O[N+](=O)[O-] ⇌ C#Cc1ncc(O)c([N+](=O)[O-])n1 + O: nitration of the aromatic ring with nitric acid | -1.302
C#Cc1ncc(O)cn1 + [H][H] ⇌ C=Cc1ncc(O)cn1: hydrogenation of the C#C bond to C=C | -2.007
N#CCPCN + ClCl ⇌ N#CCPC(N)Cl + Cl: chlorination of a saturated carbon | -1.454
N#CCPCN + O ⇌ NCPCC(N)=O: addition of water to the C≡N bond | -0.809
Cc1nccnc1Br + ClCl ⇌ ClCc1nccnc1Br + Cl: chlorination of a saturated carbon | -1.068
Cc1nccnc1Br + ClCl ⇌ Cc1nc(Cl)cnc1Br + Cl: chlorination of the aromatic ring | -1.272
N=CC[N+](=O)[O-] + ClCl ⇌ N=CC(Cl)[N+](=O)[O-] + Cl: chlorination of a saturated carbon | -1.015
N=CC[N+](=O)[O-] + [H][H] ⇌ NCC[N+](=O)[O-]: hydrogenation of the C=N bond | -1.136
FCCC#CC1CO1 + ClCl ⇌ FCC(Cl)C#CC1CO1 + Cl: chlorination of a saturated carbon | -1.096
FCCC#CC1CO1 + [H][H] ⇌ FCCC=CC1CO1: hydrogenation of the C#C bond to C=C | -1.806